**Conformers (calculated, gas phase, atoms numbered as in the SMILES, hydrogens last, machine-learned potential, ±0.1 kcal/mol)**

**CN(C)CN(Cc1nn[nH]n1)[C@H]1CC[C@@]([N+](=O)[O-])(C(C)(C)C)O1**

conformer,shape,energy above the lowest (kcal/mol)
1,C1-N2-C4-N5 -172°; N2-C4-N5-C6 -152°; C4-N5-C6-C7 -74°; N5-C6-C7-N8 66°; C4-N5-C12-C13 -65°,0.00
2,C1-N2-C4-N5 71°; N2-C4-N5-C6 65°; C4-N5-C6-C7 78°; N5-C6-C7-N8 -67°; C4-N5-C12-C13 -180°,1.18
3,C1-N2-C4-N5 66°; N2-C4-N5-C6 -130°; C4-N5-C6-C7 -78°; N5-C6-C7-N8 64°; C4-N5-C12-C13 -59°,1.45
4,C1-N2-C4-N5 165°; N2-C4-N5-C6 156°; C4-N5-C6-C7 -81°; N5-C6-C7-N8 -76°; C4-N5-C12-C13 162°,2.17
5,C1-N2-C4-N5 -70°; N2-C4-N5-C6 -71°; C4-N5-C6-C7 -82°; N5-C6-C7-N8 -107°; C4-N5-C12-C13 -70°,2.27

**C[Si](C)(C)C(=O)[C@H]1CCCN1**

conformer,shape,energy above the lowest (kcal/mol)
1,C1-Si2-C5-O6 -50°; Si2-C5-C7-C8 70°; hydrogen bond N11-H···O6 2.13 Å,0.00
2,C1-Si2-C5-O6 -95°; Si2-C5-C7-C8 -160°,0.11
3,C1-Si2-C5-O6 -40°; Si2-C5-C7-C8 63°,0.53
4,C1-Si2-C5-O6 -144°; Si2-C5-C7-C8 -80°,0.55

**O=C(c1ccccn1)N1CCCN1**

conformer,shape,energy above the lowest (kcal/mol)
1,O1-C2-C3-C4 36°; O1-C2-N9-C10 -6°,0.00
2,O1-C2-C3-C4 -14°; O1-C2-N9-C10 160°; hydrogen bond N13-H···O1 2.08 Å,0.09
3,O1-C2-C3-C4 17°; O1-C2-N9-C10 -150°,1.71

**COC(=O)[C@H]1N[C@H](C(=O)Nc2ccccc2CO)CCC[C@@H]1O**

conformer,shape,energy above the lowest (kcal/mol)
1,C1-O2-C3-O4 -2°; O2-C3-C5-N6 8°; N6-C7-C8-O9 40°; C7-C8-N10-C11 -179°; C8-N10-C11-C12 23°; hydrogen bond N10-H···O18 2.02 Å; hydrogen bond O23-H···O4 2.03 Å,0.00
2,C1-O2-C3-O4 2°; O2-C3-C5-N6 8°; N6-C7-C8-O9 139°; C7-C8-N10-C11 177°; C8-N10-C11-C12 118°; hydrogen bond O18-H···O9 1.90 Å; hydrogen bond O23-H···O4 2.14 Å,0.88
3,C1-O2-C3-O4 0°; O2-C3-C5-N6 -179°; N6-C7-C8-O9 165°; C7-C8-N10-C11 -175°; C8-N10-C11-C12 12°; hydrogen bond N10-H···N6 2.10 Å; hydrogen bond N10-H···O18 2.15 Å,1.58
4,C1-O2-C3-O4 0°; O2-C3-C5-N6 -174°; N6-C7-C8-O9 152°; C7-C8-N10-C11 -178°; C8-N10-C11-C12 -19°; hydrogen bond N10-H···O18 2.10 Å,2.07
5,C1-O2-C3-O4 0°; O2-C3-C5-N6 175°; N6-C7-C8-O9 177°; C7-C8-N10-C11 180°; C8-N10-C11-C12 6°; hydrogen bond N10-H···N6 1.97 Å,4.26

**COC(=O)[C@H]1N[C@@H](C(=O)Nc2ccccc2CO)CCC[C@@H]1O**

conformer,shape,energy above the lowest (kcal/mol)
1,C1-O2-C3-O4 -1°; O2-C3-C5-N6 53°; N6-C7-C8-O9 -161°; C7-C8-N10-C11 175°; C8-N10-C11-C12 -7°; hydrogen bond N10-H···N6 2.10 Å; hydrogen bond N10-H···O18 2.15 Å; hydrogen bond O23-H···O4 1.97 Å,0.00
2,C1-O2-C3-O4 6°; O2-C3-C5-N6 75°; N6-C7-C8-O9 149°; C7-C8-N10-C11 -176°; C8-N10-C11-C12 16°; hydrogen bond N10-H···O18 2.13 Å; hydrogen bond O23-H···O4 2.17 Å,0.92
3,C1-O2-C3-O4 3°; O2-C3-C5-N6 82°; N6-C7-C8-O9 31°; C7-C8-N10-C11 -178°; C8-N10-C11-C12 -122°; hydrogen bond N6-H···O9 2.14 Å; hydrogen bond O18-H···O9 1.95 Å; hydrogen bond O23-H···O4 2.16 Å,2.12
4,C1-O2-C3-O4 0°; O2-C3-C5-N6 54°; N6-C7-C8-O9 -60°; C7-C8-N10-C11 -176°; C8-N10-C11-C12 18°; hydrogen bond N10-H···O18 2.01 Å; hydrogen bond O23-H···O4 2.00 Å,2.92
5,C1-O2-C3-O4 0°; O2-C3-C5-N6 -169°; N6-C7-C8-O9 -150°; C7-C8-N10-C11 -179°; C8-N10-C11-C12 -17°; hydrogen bond N6-H···O4 2.07 Å; hydrogen bond N10-H···O18 2.11 Å,3.72

**COCNCOC(C)=O**

conformer,shape,energy above the lowest (kcal/mol)
1,C1-O2-C3-N4 -177°; O2-C3-N4-C5 -75°; C3-N4-C5-O6 60°; N4-C5-O6-C7 65°; C5-O6-C7-C8 -172°,0.00
2,C1-O2-C3-N4 -66°; O2-C3-N4-C5 -59°; C3-N4-C5-O6 78°; N4-C5-O6-C7 -169°; C5-O6-C7-C8 180°,1.83
3,C1-O2-C3-N4 68°; O2-C3-N4-C5 76°; C3-N4-C5-O6 66°; N4-C5-O6-C7 -177°; C5-O6-C7-C8 179°,2.17
4,C1-O2-C3-N4 -172°; O2-C3-N4-C5 76°; C3-N4-C5-O6 63°; N4-C5-O6-C7 71°; C5-O6-C7-C8 -179°,2.18
5,C1-O2-C3-N4 -179°; O2-C3-N4-C5 -72°; C3-N4-C5-O6 76°; N4-C5-O6-C7 -175°; C5-O6-C7-C8 -180°,2.88